Reaction thermochemistry, calculated (gas phase, 298.15 K, machine-learned potential, ±0.02 eV):

| reaction | heat of reaction (eV) | Gibbs energy of reaction (eV) |
| --- | --- | --- |
| N=C=NCCN + methane, C -> CCN=C=N + methylamine, CN | 0.237 | 0.143 |
| N=C=NCCl + water, O -> N=C=NCO + hydrogen chloride, Cl | 0.122 | 0.140 |
| N=C=NCF + chlorine, ClCl -> N=C=NC(F)Cl + hydrogen chloride, Cl | -1.257 | -1.228 |
| N=C=NCN + chlorine, ClCl -> N=C=NC(N)Cl + hydrogen chloride, Cl | -1.309 | -1.285 |
| N=C=NCOC(F)(F)F + chlorine, ClCl -> N=C=NC(Cl)OC(F)(F)F + hydrogen chloride, Cl | -1.155 | -1.126 |
| N=C=NCS + chlorine, ClCl -> N=C=NC(S)Cl + hydrogen chloride, Cl | -1.158 | -1.122 |
| N=C=NC[SiH3] + chlorine, ClCl -> N=C=NC([SiH3])Cl + hydrogen chloride, Cl | -1.260 | -1.233 |
| N=C=NCc1ccco1 + chlorine, ClCl -> N=C=NC(Cl)c1ccco1 + hydrogen chloride, Cl | -1.211 | -1.176 |
| C#CCN=C=O + methane, C -> acetylene, C#C + CCN=C=O | 0.071 | 0.073 |
| C=C(C)CN=C=O + hydrogen chloride, Cl -> CC(CCl)CN=C=O | -0.617 | -0.137 |
| CC(=O)CCN=C=O + hydroxylamine, NO -> CC(CCN=C=O)=NO + water, O | -0.449 | -0.378 |
| CC(=O)CN=C=O + water, O -> CC(O)(O)CN=C=O | -0.283 | 0.252 |